# Computed bond lengths and angles (gas phase, atoms numbered as in the SMILES, hydrogens last)

## O=C(OCOc1cccc2ccccc12)[C@H]1CC[C@@H]2CCC[C@@H]21

{"bond": "O1=C2", "length_angstrom": 1.202}
{"bond": "C2-O3", "length_angstrom": 1.364}
{"bond": "O3-C4", "length_angstrom": 1.418}
{"bond": "C4-O5", "length_angstrom": 1.400}
{"bond": "O5-C6", "length_angstrom": 1.378}
{"bond": "C6:C7", "length_angstrom": 1.371}
{"bond": "C7:C8", "length_angstrom": 1.412}
{"bond": "C8:C9", "length_angstrom": 1.370}
{"bond": "C9:C10", "length_angstrom": 1.417}
{"bond": "C10:C11", "length_angstrom": 1.417}
{"bond": "C11:C12", "length_angstrom": 1.371}
{"bond": "C12:C13", "length_angstrom": 1.412}
{"bond": "C13:C14", "length_angstrom": 1.372}
{"bond": "C14:C15", "length_angstrom": 1.416}
{"bond": "C2-C16", "length_angstrom": 1.499}
{"bond": "C16-C17", "length_angstrom": 1.527}
{"bond": "C17-C18", "length_angstrom": 1.527}
{"bond": "C18-C19", "length_angstrom": 1.532}
{"bond": "C19-C20", "length_angstrom": 1.538}
{"bond": "C20-C21", "length_angstrom": 1.533}
{"bond": "C21-C22", "length_angstrom": 1.527}
{"bond": "C22-C23", "length_angstrom": 1.529}
{"bond": "C15:C6", "length_angstrom": 1.422}
{"bond": "C23-C16", "length_angstrom": 1.550}
{"bond": "C15:C10", "length_angstrom": 1.419}
{"bond": "C23-C19", "length_angstrom": 1.558}

{"angle": "O1-C2-O3", "value_degrees": 123.6}
{"angle": "O1-C2-C16", "value_degrees": 126.6}
{"angle": "O3-C2-C16", "value_degrees": 109.8}
{"angle": "C2-O3-C4", "value_degrees": 117.5}
{"angle": "O3-C4-O5", "value_degrees": 109.1}
{"angle": "C4-O5-C6", "value_degrees": 116.1}
{"angle": "O5-C6-C7", "value_degrees": 123.2}
{"angle": "O5-C6-C15", "value_degrees": 115.6}
{"angle": "C7-C6-C15", "value_degrees": 121.1}
{"angle": "C6-C7-C8", "value_degrees": 119.8}
{"angle": "C7-C8-C9", "value_degrees": 120.9}
{"angle": "C8-C9-C10", "value_degrees": 120.2}
{"angle": "C9-C10-C11", "value_degrees": 121.7}
{"angle": "C9-C10-C15", "value_degrees": 119.6}

## O=C(OCS)c1cnc(Cl)cn1

{"bond": "O1=C2", "length_angstrom": 1.208}
{"bond": "C2-O3", "length_angstrom": 1.332}
{"bond": "O3-C4", "length_angstrom": 1.432}
{"bond": "C4-S5", "length_angstrom": 1.795}
{"bond": "C2-C6", "length_angstrom": 1.493}
{"bond": "C6:C7", "length_angstrom": 1.389}
{"bond": "C7:N8", "length_angstrom": 1.337}
{"bond": "N8:C9", "length_angstrom": 1.317}
{"bond": "C9-Cl10", "length_angstrom": 1.721}
{"bond": "C9:C11", "length_angstrom": 1.399}
{"bond": "C11:N12", "length_angstrom": 1.323}
{"bond": "N12:C6", "length_angstrom": 1.337}

{"angle": "O1-C2-O3", "value_degrees": 124.6}
{"angle": "O1-C2-C6", "value_degrees": 122.6}
{"angle": "O3-C2-C6", "value_degrees": 112.8}
{"angle": "C2-O3-C4", "value_degrees": 114.5}
{"angle": "O3-C4-S5", "value_degrees": 113.9}
{"angle": "C2-C6-C7", "value_degrees": 118.5}
{"angle": "C2-C6-N12", "value_degrees": 119.5}
{"angle": "C7-C6-N12", "value_degrees": 122.0}
{"angle": "C6-C7-N8", "value_degrees": 121.7}
{"angle": "C7-N8-C9", "value_degrees": 115.7}
{"angle": "N8-C9-Cl10", "value_degrees": 117.9}
{"angle": "N8-C9-C11", "value_degrees": 123.3}
{"angle": "Cl10-C9-C11", "value_degrees": 118.8}
{"angle": "C9-C11-N12", "value_degrees": 120.9}

## O=C(OCS)c1nc(C(=O)OCCNO)c(F)s1

{"bond": "O1=C2", "length_angstrom": 1.198}
{"bond": "C2-O3", "length_angstrom": 1.347}
{"bond": "O3-C4", "length_angstrom": 1.434}
{"bond": "C4-S5", "length_angstrom": 1.795}
{"bond": "C2-C6", "length_angstrom": 1.484}
{"bond": "C6:N7", "length_angstrom": 1.296}
{"bond": "N7:C8", "length_angstrom": 1.368}
{"bond": "C8-C9", "length_angstrom": 1.483}
{"bond": "C9=O10", "length_angstrom": 1.203}
{"bond": "C9-O11", "length_angstrom": 1.336}
{"bond": "O11-C12", "length_angstrom": 1.437}
{"bond": "C12-C13", "length_angstrom": 1.513}
{"bond": "C13-N14", "length_angstrom": 1.453}
{"bond": "N14-O15", "length_angstrom": 1.431}
{"bond": "C8:C16", "length_angstrom": 1.371}
{"bond": "C16-F17", "length_angstrom": 1.315}
{"bond": "C16:S18", "length_angstrom": 1.712}
{"bond": "S18:C6", "length_angstrom": 1.733}

{"angle": "O1-C2-O3", "value_degrees": 125.0}
{"angle": "O1-C2-C6", "value_degrees": 125.0}
{"angle": "O3-C2-C6", "value_degrees": 110.1}
{"angle": "C2-O3-C4", "value_degrees": 114.5}
{"angle": "O3-C4-S5", "value_degrees": 113.8}
{"angle": "C2-C6-N7", "value_degrees": 123.0}
{"angle": "C2-C6-S18", "value_degrees": 121.0}
{"angle": "N7-C6-S18", "value_degrees": 116.0}
{"angle": "C6-N7-C8", "value_degrees": 111.1}
{"angle": "N7-C8-C9", "value_degrees": 119.3}
{"angle": "N7-C8-C16", "value_degrees": 113.3}
{"angle": "C9-C8-C16", "value_degrees": 127.3}
{"angle": "C8-C9-O10", "value_degrees": 123.4}
{"angle": "C8-C9-O11", "value_degrees": 110.7}